# Geometry, computed (gas phase, Å, at the energy minimum)

## Br[C@H]1C[C@H]1/C=C/c1ccccc1, C11H11Br

Rotational constants (GHz): 1.597, 0.254, 0.232

23
Br[C@H]1C[C@H]1/C=C/c1ccccc1 C11H11Br
H 1.89 -0.66 0.01
H -2.24 1.36 -1.67
C -0.32 0.65 -0.99
H -1.48 3.49 -2.62
Br 0.96 3.46 -2.09
H -0.43 -2.36 4.02
H 1.99 -2.75 3.73
C -0.79 -0.02 0.06
C 1.38 -1.02 0.88
C 0.08 -1.98 3.14
C 0.00 -0.78 1.04
C -0.83 1.51 -3.38
H 0.11 1.05 -3.67
C -0.75 2.71 -2.51
H 3.14 -1.90 1.71
C -0.63 -1.28 2.18
H -1.69 -1.11 2.31
H -1.62 1.46 -4.11
C -1.19 1.41 -1.91
H -1.86 -0.00 0.25
C 2.08 -1.72 1.85
H 0.75 0.68 -1.20
C 1.44 -2.21 2.98

## Br[C@H]1C[C@@H]1/C=C/c1ccccc1, C11H11Br

Rotational constants (GHz): 2.849, 0.190, 0.182

23
Br[C@H]1C[C@@H]1/C=C/c1ccccc1 C11H11Br
C 0.07 -1.88 0.82
H 0.29 -2.24 -0.18
H -0.21 1.50 0.26
Br 1.26 1.92 -4.85
C -0.19 -2.34 3.17
H -0.37 -0.84 -1.69
C -0.44 -0.99 3.40
C -0.30 1.20 -2.44
C -0.20 -0.52 1.03
C 1.02 1.68 -2.97
H 0.49 2.92 -1.23
H -0.18 -3.04 3.99
C -0.23 0.46 -0.06
C 0.07 -2.78 1.87
H -1.06 1.08 -3.20
C -0.44 -0.10 2.34
H 1.92 1.31 -2.51
H -0.63 -0.64 4.40
C 0.15 2.62 -2.21
H 0.27 -3.82 1.69
H -0.63 0.95 2.52
C -0.30 0.19 -1.36
H -0.36 3.39 -2.78

## Br[C@H]1C[C@@H]1/C=C\c1ccccc1, C11H11Br

Rotational constants (GHz): 1.260, 0.339, 0.276

23
Br[C@H]1C[C@@H]1/C=C\c1ccccc1 C11H11Br
C 0.63 -0.99 -1.53
H -0.31 -0.46 -1.51
C 0.97 -1.67 -2.84
H -1.05 3.60 2.43
C 1.70 -0.43 -0.68
H 2.02 -1.74 -3.11
C -1.01 2.60 2.02
C 0.18 2.13 1.48
H 1.23 -3.11 -1.16
H 2.72 -0.69 -0.96
C -2.14 1.79 2.05
C 1.53 0.38 0.37
C -0.88 0.02 0.99
H -0.83 -1.00 0.63
H -3.06 2.15 2.48
Br -1.22 -3.27 -1.70
H 1.05 2.76 1.46
H 0.28 -1.53 -3.65
H 2.42 0.77 0.85
C 0.52 -2.48 -1.68
C -2.07 0.50 1.54
H -2.93 -0.15 1.57
C 0.26 0.84 0.94